Electron affinities of radicals, calculated (isolated molecules, 298.15 K, machine-learned potential, ±0.6 kcal/mol)

radical: anion; electron affinity (kcal/mol)
COc1ccc(CC(=S)O[CH]C(N)=O)cc1: COc1ccc(CC(=S)O[CH-]C(N)=O)cc1; 46.1
COc1ccc(CC(=S)OCC([NH])=O)cc1: COc1ccc(CC(=S)OCC([NH-])=O)cc1; 79.1
CP(C)CC(=S)O[CH]C(=O)O: CP(C)CC(=S)O[CH-]C(=O)O; 53.8
CP(C)CC(=S)OCC([O])=O: CP(C)CC(=S)OCC(=O)[O-]; 95.3